Vibrations, computed (gas phase, harmonic):

COCOc1c(Br)cc2nncnc2c1Oc1cnsn1, C11H8BrN5O3S:

Vibrational wavenumbers, cm⁻¹: 11, 38, 47, 53, 64, 92, 99, 115, 152, 160, 184, 214, 231, 253, 268, 285, 340, 352, 383, 427, 446, 471, 520, 528, 557, 586, 608, 645, 656, 675, 688, 710, 729, 754, 802, 830, 840, 872, 878, 900, 943, 962, 968, 979, 1034, 1043, 1056, 1120, 1140, 1160, 1186, 1199, 1222, 1232, 1251, 1288, 1326, 1344, 1393, 1405, 1419, 1432, 1438, 1470, 1485, 1500, 1510, 1515, 1524, 1547, 1558, 1611, 1641, 3024, 3059, 3101, 3160, 3162, 3209, 3223, 3236
Zero-point energy: 122.3 kcal/mol
Entropy at 298.15 K (vibrations below 60 cm^-1 counted as 60): 586.4 J/(mol K)
Rotational constants (GHz): 0.314, 0.196, 0.134

COCOc1cc(Br)cc(Cl)n1, C7H7BrClNO2:

Vibrational wavenumbers, cm⁻¹: 32, 47, 102, 135, 156, 170, 180, 204, 230, 269, 347, 428, 434, 479, 558, 576, 636, 674, 740, 793, 852, 869, 917, 966, 998, 1024, 1108, 1129, 1178, 1186, 1209, 1242, 1262, 1318, 1351, 1406, 1441, 1465, 1485, 1501, 1513, 1520, 1598, 1621, 3018, 3058, 3093, 3159, 3170, 3236, 3243
Zero-point energy: 84.8 kcal/mol
Entropy at 298.15 K (vibrations below 60 cm^-1 counted as 60): 463.0 J/(mol K)
Rotational constants (GHz): 0.742, 0.323, 0.237

COCOc1ccsc1N, C6H9NO2S:

Vibrational wavenumbers, cm⁻¹: 26, 63, 121, 167, 176, 184, 229, 245, 324, 382, 451, 485, 522, 613, 617, 668, 697, 743, 788, 849, 887, 924, 958, 1079, 1100, 1119, 1186, 1191, 1220, 1232, 1271, 1303, 1345, 1415, 1449, 1480, 1496, 1499, 1514, 1522, 1627, 1657, 3017, 3039, 3095, 3111, 3157, 3238, 3264, 3525, 3617
Zero-point energy: 94.2 kcal/mol
Entropy at 298.15 K (vibrations below 60 cm^-1 counted as 60): 424.6 J/(mol K)
Rotational constants (GHz): 2.355, 0.700, 0.583

COCOc1n[nH]c(NCC(C)C)n1, C8H16N4O2:

Vibrational wavenumbers, cm⁻¹: 21, 41, 49, 55, 73, 124, 138, 178, 217, 219, 232, 260, 287, 299, 319, 358, 393, 414, 429, 480, 525, 558, 640, 718, 723, 774, 831, 833, 914, 934, 962, 979, 982, 996, 1042, 1071, 1124, 1129, 1152, 1166, 1186, 1197, 1206, 1218, 1251, 1274, 1316, 1326, 1340, 1377, 1395, 1404, 1412, 1422, 1427, 1469, 1485, 1493, 1499, 1499, 1506, 1513, 1521, 1521, 1527, 1544, 1607, 1657, 3016, 3019, 3025, 3027, 3030, 3034, 3084, 3098, 3100, 3104, 3114, 3117, 3125, 3156, 3616, 3700
Zero-point energy: 161.0 kcal/mol
Entropy at 298.15 K (vibrations below 60 cm^-1 counted as 60): 522.2 J/(mol K)
Rotational constants (GHz): 1.784, 0.252, 0.247

COCOc1nccc2c1[C@H]([N+](=O)[O-])S[C@H]1CCCC[C@]21NO, C14H19N3O5S:

Vibrational wavenumbers, cm⁻¹: 34, 45, 50, 72, 78, 88, 97, 112, 122, 152, 167, 179, 202, 216, 224, 248, 264, 278, 307, 315, 338, 345, 349, 380, 384, 405, 442, 454, 490, 508, 535, 583, 590, 625, 650, 680, 692, 718, 738, 777, 802, 820, 831, 844, 859, 877, 898, 910, 920, 926, 957, 963, 969, 988, 1007, 1015, 1048, 1072, 1092, 1110, 1117, 1132, 1162, 1181, 1182, 1196, 1207, 1212, 1239, 1242, 1255, 1268, 1281, 1295, 1298, 1307, 1319, 1332, 1356, 1360, 1363, 1376, 1384, 1386, 1397, 1400, 1417, 1460, 1481, 1483, 1485, 1490, 1494, 1500, 1505, 1510, 1513, 1519, 1609, 1617, 1640, 3022, 3025, 3040, 3044, 3048, 3054, 3055, 3083, 3090, 3100, 3105, 3118, 3136, 3158, 3169, 3184, 3247, 3476, 3826
Zero-point energy: 212.7 kcal/mol
Entropy at 298.15 K (vibrations below 60 cm^-1 counted as 60): 630.4 J/(mol K)
Rotational constants (GHz): 0.434, 0.189, 0.156

COCOc1nccc2c1[C@H]([N+](=O)[O-])S[C@H]1CCCC[C@@]21NO, C14H19N3O5S:

Vibrational wavenumbers, cm⁻¹: 25, 33, 41, 59, 62, 98, 103, 109, 136, 148, 154, 192, 204, 212, 227, 250, 257, 270, 294, 310, 320, 333, 363, 382, 391, 413, 429, 452, 498, 520, 541, 584, 590, 640, 661, 675, 705, 721, 737, 769, 792, 815, 834, 842, 858, 875, 901, 913, 921, 932, 949, 963, 964, 990, 1009, 1019, 1059, 1066, 1091, 1114, 1116, 1134, 1139, 1180, 1182, 1198, 1206, 1219, 1239, 1244, 1258, 1267, 1284, 1295, 1299, 1304, 1311, 1332, 1354, 1355, 1360, 1375, 1380, 1383, 1391, 1402, 1422, 1459, 1481, 1484, 1491, 1500, 1503, 1504, 1510, 1512, 1516, 1518, 1606, 1616, 1641, 3018, 3022, 3044, 3047, 3055, 3061, 3066, 3084, 3092, 3093, 3112, 3129, 3150, 3158, 3170, 3184, 3252, 3455, 3825
Zero-point energy: 212.7 kcal/mol
Entropy at 298.15 K (vibrations below 60 cm^-1 counted as 60): 632.5 J/(mol K)
Rotational constants (GHz): 0.443, 0.187, 0.157